Conformers (computed, gas phase, atoms numbered as in the SMILES, hydrogens last, from a machine-learned potential, ±0.1 kcal/mol)

**C#CCCC(=O)CC(=O)O**

conformer: shape | relative energy (kcal/mol)
1: C2-C3-C4-C5 -179°; C3-C4-C5-O6 3°; C4-C5-C7-C8 73°; C5-C7-C8-O9 -4°; C7-C8-O10-H18 -180° | 0.00
2: C2-C3-C4-C5 -63°; C3-C4-C5-O6 -67°; C4-C5-C7-C8 179°; C5-C7-C8-O9 -177°; C7-C8-O10-H18 -1°; hydrogen bond O10-H···O6 1.73 Å | 0.32
3: C2-C3-C4-C5 180°; C3-C4-C5-O6 4°; C4-C5-C7-C8 -176°; C5-C7-C8-O9 -99°; C7-C8-O10-H18 -176° | 0.46
4: C2-C3-C4-C5 -64°; C3-C4-C5-O6 -65°; C4-C5-C7-C8 65°; C5-C7-C8-O9 -4°; C7-C8-O10-H18 -180° | 0.53
5: C2-C3-C4-C5 -69°; C3-C4-C5-O6 -28°; C4-C5-C7-C8 58°; C5-C7-C8-O9 0°; C7-C8-O10-H18 -179° | 0.55

**C1=C([C@@H]2CO2)[C@H]1c1ccncc1**

1: C1-C2-C3-C4 -155°; C2-C6-C7-C8 17° | 0.00
2: C1-C2-C3-C4 64°; C2-C6-C7-C8 33° | 0.49
3: C1-C2-C3-C4 -23°; C2-C6-C7-C8 35° | 1.85
4: C1-C2-C3-C4 -28°; C2-C6-C7-C8 -148° | 1.86

**OCc1cc2nccc(C(F)F)c2s1**

1: H15-O1-C2-C3 -58°; O1-C2-C3-C4 131°; C8-C9-C10-F11 0° | 0.00
2: H15-O1-C2-C3 -177°; O1-C2-C3-C4 2°; C8-C9-C10-F11 125° | 1.52

**C=C(C)COC(=O)/C=C/C#CC**

1: C1-C2-C4-O5 122°; C2-C4-O5-C6 176°; C4-O5-C6-O7 0°; O5-C6-C8-C9 -179° | 0.00
2: C1-C2-C4-O5 122°; C2-C4-O5-C6 176°; C4-O5-C6-O7 0°; O5-C6-C8-C9 -180° | 0.01
3: C1-C2-C4-O5 0°; C2-C4-O5-C6 180°; C4-O5-C6-O7 0°; O5-C6-C8-C9 -180° | 0.22
4: C1-C2-C4-O5 0°; C2-C4-O5-C6 -180°; C4-O5-C6-O7 0°; O5-C6-C8-C9 180° | 0.23
5: C1-C2-C4-O5 122°; C2-C4-O5-C6 171°; C4-O5-C6-O7 0°; O5-C6-C8-C9 -3° | 0.58

**C=C(C)COC(=O)/C=C\C#CC**

1: C1-C2-C4-O5 123°; C2-C4-O5-C6 172°; C4-O5-C6-O7 1°; O5-C6-C8-C9 -1° | 0.00
2: C1-C2-C4-O5 -123°; C2-C4-O5-C6 -176°; C4-O5-C6-O7 0°; O5-C6-C8-C9 -180° | 0.39
3: C1-C2-C4-O5 -124°; C2-C4-O5-C6 -175°; C4-O5-C6-O7 0°; O5-C6-C8-C9 -178° | 0.44
4: C1-C2-C4-O5 0°; C2-C4-O5-C6 -180°; C4-O5-C6-O7 0°; O5-C6-C8-C9 180° | 0.60
5: C1-C2-C4-O5 0°; C2-C4-O5-C6 -180°; C4-O5-C6-O7 0°; O5-C6-C8-C9 180° | 0.65

**CP(C)C[C@@H]1C[C@@H](O)[C@H](CCO[Si](C)(C)C)N[C@@H]1Cl**

1: C1-P2-C4-C5 -173°; P2-C4-C5-C6 -60°; C6-C7-O8-H32 -162°; C7-C9-C10-C11 -48°; C9-C10-C11-O12 78°; hydrogen bond O8-H···O12 2.03 Å | 0.00
2: C1-P2-C4-C5 -172°; P2-C4-C5-C6 -60°; C6-C7-O8-H32 -167°; C7-C9-C10-C11 59°; C9-C10-C11-O12 -73°; C4 on C5 axial; O8 on C7 equatorial; C10 on C9 equatorial; Cl19 on C18 equatorial; hydrogen bond O8-H···O12 1.81 Å | 1.63
3: C1-P2-C4-C5 -69°; P2-C4-C5-C6 -64°; C6-C7-O8-H32 -174°; C7-C9-C10-C11 178°; C9-C10-C11-O12 -60°; C4 on C5 equatorial; O8 on C7 axial; C10 on C9 axial; Cl19 on C18 axial | 2.51
4: C1-P2-C4-C5 -77°; P2-C4-C5-C6 -169°; C6-C7-O8-H32 -56°; C7-C9-C10-C11 -53°; C9-C10-C11-O12 -63°; hydrogen bond N17-H···O12 2.10 Å | 3.15
5: C1-P2-C4-C5 -178°; P2-C4-C5-C6 -63°; C6-C7-O8-H32 47°; C7-C9-C10-C11 171°; C9-C10-C11-O12 180° | 4.88